Calculated bond dissociation enthalpies of C=CCC(C)OO (gas phase, 298.15 K, some bonds left out, machine-learned potential, ±0.4 kcal/mol)

bond: radicals formed; bond dissociation enthalpy (kcal/mol)
- C-C: vinyl radical, [CH]=C + [CH2]C(C)OO; 101.5
- C-O: C=CC[CH]C + [O]O; 71.9
- O-O: C=CCC(C)[O] + hydroxyl radical, [OH]; 45.5
- C-H: [CH]=CCC(C)OO + hydrogen atom, [H]; 111.1
- C-H: C=[C]CC(C)OO + hydrogen atom, [H]; 107.8
- C-H: C=C[CH]C(C)OO + hydrogen atom, [H]; 87.0
- C-H: [CH2]C(CC=C)OO + hydrogen atom, [H]; 103.2
- O-H: C=CCC(C)O[O] + hydrogen atom, [H]; 84.9